Calculated positions (Å) and forces (eV/Å, ±0.009), distorted molecules. Atoms in the order of the SMILES, hydrogens last

## O=C(Cc1ccc([N+](=O)[O-])cc1)NCCl

Energy above the relaxed shape: 0.374 eV

Positions:
O1 -1.426 1.721 -2.975
C2 -0.926 1.098 -2.028
C3 -1.585 1.151 -0.654
C4 -0.859 0.368 0.443
C5 0.207 1.024 1.086
C6 0.915 0.292 2.071
C7 0.506 -1.015 2.347
N8 1.221 -1.786 3.401
O9 0.877 -2.894 3.649
O10 2.151 -1.236 3.970
C11 -0.534 -1.634 1.696
C12 -1.263 -0.892 0.736
N13 0.174 0.298 -2.202
C14 0.912 0.336 -3.419
Cl15 2.207 1.574 -3.408
H16 -1.650 2.197 -0.414
H17 -2.570 0.787 -0.775
H18 0.550 1.983 0.832
H19 1.727 0.729 2.585
H20 -0.824 -2.655 2.017
H21 -2.059 -1.349 0.241
H22 0.623 -0.076 -1.346
H23 0.269 0.607 -4.244
H24 1.449 -0.580 -3.560

Forces:
O1 0.753 -0.805 1.396
C2 -0.844 0.727 -1.714
C3 1.545 -0.559 0.238
C4 -0.226 2.858 -1.299
C5 0.362 -2.959 1.395
C6 -1.200 0.217 -1.099
C7 0.407 0.118 0.258
N8 0.872 1.939 -0.325
O9 -1.194 -2.282 0.096
O10 0.242 0.667 -0.084
C11 -1.016 -0.458 0.090
C12 1.758 -1.351 1.757
N13 0.219 -0.190 1.127
C14 0.029 0.222 0.353
Cl15 0.216 0.355 0.094
H16 -0.037 0.453 0.191
H17 -1.062 -0.358 -0.206
H18 0.061 1.116 -0.377
H19 0.675 0.223 0.493
H20 0.253 0.824 -0.443
H21 -1.151 -0.508 -0.717
H22 -0.402 0.394 -1.091
H23 -0.182 -0.182 0.039
H24 -0.075 -0.462 -0.172

## C=C[C@@H](N)O/C=C\c1ccc(OC)cc1

Energy above the relaxed shape: 1.228 eV

Positions:
C1 2.850 -2.795 -2.812
C2 2.741 -1.604 -2.230
C3 1.874 -0.494 -2.740
N4 0.886 -0.958 -3.658
O5 1.333 0.134 -1.556
C6 0.784 1.355 -1.787
C7 -0.081 1.962 -0.963
C8 -0.655 1.483 0.292
C9 -0.297 0.286 0.916
C10 -0.887 -0.111 2.114
C11 -1.852 0.692 2.715
O12 -2.614 0.339 4.115
C13 -2.124 -0.811 4.518
C14 -2.220 1.894 2.108
C15 -1.628 2.277 0.922
H16 3.500 -3.553 -2.400
H17 2.303 -3.027 -3.714
H18 3.301 -1.367 -1.335
H19 2.483 0.260 -3.250
H20 0.263 -1.611 -3.200
H21 0.334 -0.192 -4.021
H22 1.117 1.852 -2.693
H23 -0.390 2.948 -1.281
H24 0.453 -0.345 0.467
H25 -0.580 -1.041 2.567
H26 -2.337 -1.672 3.882
H27 -2.728 -0.867 5.418
H28 -1.067 -0.814 4.788
H29 -2.969 2.509 2.587
H30 -1.921 3.212 0.463

Forces:
C1 0.020 -0.018 0.014
C2 0.008 -0.002 0.010
C3 0.030 -0.040 -0.046
N4 -0.020 0.034 0.012
O5 -0.071 0.125 0.006
C6 0.030 -0.106 0.077
C7 0.010 0.013 -0.023
C8 -0.087 0.052 0.081
C9 -0.001 0.042 -0.039
C10 -0.381 -0.165 0.711
C11 -1.646 0.149 2.140
O12 1.732 4.469 -6.639
C13 0.038 -2.877 2.630
C14 -0.295 -0.342 0.743
C15 0.109 0.004 -0.169
H16 -0.013 0.018 -0.005
H17 -0.008 0.000 -0.010
H18 0.003 0.002 0.000
H19 -0.006 -0.003 0.000
H20 0.001 -0.005 -0.007
H21 0.013 -0.023 -0.005
H22 -0.004 0.002 -0.010
H23 -0.005 0.007 0.009
H24 -0.011 -0.018 0.028
H25 0.013 -0.031 0.000
H26 -0.022 -0.072 -0.175
H27 0.359 -1.292 0.721
H28 0.196 0.067 -0.031
H29 0.015 0.020 -0.042
H30 -0.007 -0.006 0.017

## C=CCc1nccc(Oc2ccccc2)n1

Energy above the relaxed shape: 8.363 eV

Positions:
C1 -0.197 -2.313 -3.327
C2 0.018 -1.388 -2.517
C3 1.467 -1.455 -1.908
C4 1.392 -1.376 -0.490
N5 1.985 -2.551 0.278
C6 1.777 -2.589 1.387
C7 1.218 -1.581 2.277
C8 0.683 -0.568 1.421
O9 -0.164 0.272 2.336
C10 -0.693 1.395 1.488
C11 0.106 2.465 1.112
C12 -0.519 3.651 0.604
C13 -1.764 3.517 0.317
C14 -2.640 2.458 0.720
C15 -2.083 1.319 1.303
N16 0.808 -0.575 0.272
H17 -1.317 -2.529 -3.814
H18 0.529 -3.158 -3.808
H19 -0.592 -0.739 -2.214
H20 2.080 -2.050 -2.261
H21 1.728 -0.354 -2.104
H22 2.342 -3.155 1.944
H23 1.239 -1.734 3.293
H24 1.185 2.362 1.465
H25 0.232 4.450 0.335
H26 -2.338 4.299 -0.234
H27 -3.656 2.393 0.498
H28 -2.518 0.344 1.582

Forces:
C1 -3.865 -7.087 -7.033
C2 7.957 -3.202 1.295
C3 -7.038 10.451 1.894
C4 2.797 -6.732 3.505
N5 1.343 2.584 -19.521
C6 -3.247 3.624 15.804
C7 -0.622 0.463 -5.628
C8 -1.534 -2.112 17.390
O9 0.615 2.129 -5.079
C10 0.207 -1.360 2.111
C11 0.940 -0.474 1.929
C12 7.232 -1.242 0.591
C13 -7.758 1.243 -1.616
C14 2.380 -1.414 0.194
C15 1.111 0.434 -0.237
N16 -1.521 4.463 -11.423
H17 2.889 0.952 1.233
H18 -1.412 2.369 1.780
H19 -4.710 5.083 2.518
H20 5.409 -5.841 -3.360
H21 0.647 -1.298 -0.381
H22 2.582 -4.572 2.862
H23 -0.280 0.178 1.984
H24 -1.477 0.573 -0.824
H25 -1.627 -0.578 0.158
H26 0.764 -0.297 0.538
H27 -1.441 0.642 -0.541
H28 -0.342 1.018 -0.141